# Bond lengths and angles of CP(C)N1CCC[C@@H](C[C@@H](O)C#N)C1, calculated (gas phase, atoms numbered as in the SMILES, hydrogens last)

bond: length (Å)
C1-P2: 1.827
P2-C3: 1.839
P2-N4: 1.735
N4-C5: 1.469
C5-C6: 1.520
C6-C7: 1.529
C7-C8: 1.535
C8-C9: 1.537
C9-C10: 1.530
C10-O11: 1.403
C10-C12: 1.475
C12#N13: 1.156
C8-C14: 1.532
C14-N4: 1.464

angle: value (degrees)
C1-P2-C3: 98.9
C1-P2-N4: 100.8
C3-P2-N4: 104.0
P2-N4-C5: 113.2
P2-N4-C14: 119.5
C5-N4-C14: 110.2
N4-C5-C6: 110.0
C5-C6-C7: 111.0
C6-C7-C8: 113.7
C7-C8-C9: 114.9
C7-C8-C14: 110.1
C9-C8-C14: 114.8
C8-C9-C10: 118.1
C9-C10-O11: 114.3